## Calculated enthalpies of homolysis (gas phase, 298.15 K, ±0.5 kcal/mol)

### CC(=O)OCC1CC1

bond: radicals formed; enthalpy of homolysis (kcal/mol)
C-H: CC(=O)OCC1[CH]C1 + [H]; 109.1
C-H: CC(=O)OC[C]1CC1 + [H]; 107.3
C-O: C[C]=O + [O]CC1CC1; 99.7
C-C: [CH2]OC(C)=O + [CH]1CC1; 98.7
C-H: [CH2]C(=O)OCC1CC1 + [H]; 98.5
C-H: CC(=O)O[CH]C1CC1 + [H]; 96.3
C-C: [CH3] + O=[C]OCC1CC1; 93.9
C-O: CC([O])=O + [CH2]C1CC1; 86.5

### CC#CC(O)(O)CCF

C-C: [CH3] + [C]#CC(O)(O)CCF; 126.4
C-C: [C]#CC + O[C](O)CCF; 117.3
C-F: [CH2]CC(O)(O)C#CC + [F]; 113.4
O-H: CC#CC([O])(O)CCF + [H]; 109.9
C-H: CC#CC(O)(O)[CH]CF + [H]; 102.6
C-H: CC#CC(O)(O)C[CH]F + [H]; 100.2
C-C: [CH2]C(O)(O)C#CC + [CH2]F; 94.9
C-H: [CH2]C#CC(O)(O)CCF + [H]; 91.5
C-O: CC#C[C](O)CCF + [OH]; 87.6
C-C: CC#C[C](O)O + [CH2]CF; 82.1

### c1noc2c1COCC2

C-H: [c]1noc2c1COCC2 + [H]; 116.5
C-H: [CH]1Cc2oncc2CO1 + [H]; 97.2
C-H: [CH]1COCc2cnoc21 + [H]; 88.6
C-H: [CH]1OCCc2oncc21 + [H]; 86.8

### CC(C=O)c1cccs1

C-H: CC(C=O)c1cc[c]s1 + [H]; 117.7
C-H: CC(C=O)c1c[c]cs1 + [H]; 115.5
C-H: CC(C=O)c1[c]ccs1 + [H]; 115.5
C-H: [CH2]C(C=O)c1cccs1 + [H]; 102.4
C-C: C[CH]C=O + [c]1cccs1; 96.8
C-H: CC([C]=O)c1cccs1 + [H]; 90.1
C-H: C[C](C=O)c1cccs1 + [H]; 76.8
C-C: [CH3] + O=C[CH]c1cccs1; 68.6
C-C: C[CH]c1cccs1 + [CH]=O; 67.3

### CCC(N)CC(C)=O

N-H: CCC([NH])CC(C)=O + [H]; 100.9
C-H: [CH2]CC(N)CC(C)=O + [H]; 100.7
C-H: C[CH]C(N)CC(C)=O + [H]; 99.0
C-H: [CH2]C(=O)CC(N)CC + [H]; 96.4
C-H: CCC(N)[CH]C(C)=O + [H]; 94.3
C-H: CC[C](N)CC(C)=O + [H]; 91.4
C-C: [CH3] + [CH2]C(N)CC(C)=O; 89.8
C-N: CC[CH]CC(C)=O + [NH2]; 87.8
C-C: [CH2]C(N)CC + C[C]=O; 85.3
C-C: CCC(N)C[C]=O + [CH3]; 84.9
C-C: [CH2]C + CC(=O)C[CH]N; 82.0
C-C: CC[CH]N + [CH2]C(C)=O; 79.0

### COCC(=O)CC(=O)O

O-H: COCC(=O)CC([O])=O + [H]; 110.2
C-O: COCC(=O)C[C]=O + [OH]; 109.1
C-H: [CH2]OCC(=O)CC(=O)O + [H]; 97.4
C-H: COCC(=O)[CH]C(=O)O + [H]; 92.0
C-C: [CH2]C(=O)COC + O=[C]O; 85.4
C-H: CO[CH]C(=O)CC(=O)O + [H]; 83.6
C-O: [CH3] + [O]CC(=O)CC(=O)O; 83.6
C-C: [CH2]OC + O=[C]CC(=O)O; 81.4
C-O: C[O] + [CH2]C(=O)CC(=O)O; 79.5
C-C: COC[C]=O + [CH2]C(=O)O; 79.3